**Calculated enthalpies of isomers (gas phase, 298.15 K)**

C17H20N2O4S (±0.3 kcal/mol)

isomer: relative enthalpy (kcal/mol)
C#Cc1conc1C(=O)N[C@]12CC[C@@H](C(=O)OC)CC[C@]1(SC)C2: 18.7
C#Cc1conc1C(=O)N[C@]12CC[C@H](C(=O)OC)CC[C@]1(SC)C2: 17.9
C#Cc1conc1C(=O)N[C@]12CC[C@@H](C(=O)OC)CC[C@@]1(SC)C2: 0.1
C#Cc1conc1C(=O)N[C@]12CC[C@H](C(=O)OC)CC[C@@]1(SC)C2: 0.0

C11H10BrF (±0.2 kcal/mol)

Fc1ccc(/C=C\[C@H]2C[C@H]2Br)cc1: 1.4
Fc1ccc(/C=C/[C@H]2C[C@H]2Br)cc1: 0.8
Fc1ccc(/C=C\[C@H]2C[C@@H]2Br)cc1: 0.2
Fc1ccc(/C=C/[C@H]2C[C@@H]2Br)cc1: 0.0

C12H16 (±0.5 kcal/mol)

C#CC/C=C/[C@H]1C[C@H]1C1CCC1: 101.6
C#C[C@H](C=C)C[C@H](C=C)CC=C: 93.7
C[C@H]1CC[C@@H]1Cc1ccccc1: 23.5
C=Cc1cccc(CCCC)c1: 18.9
C=C(C)CCc1ccc(C)cc1: 17.6
CCc1ccc2c(c1)CCCC2: 0.0

C7H11NO3 (±0.2 kcal/mol)

NC/C=C\C(=O)OC[C@H]1CO1: 2.1
NC/C=C/C(=O)OC[C@H]1CO1: 0.0